Computed proton affinities (gas phase, 298.15 K, ±1.9 kJ/mol)

O=C(O)C(Br)CS

ion formed: atom | proton affinity (kJ/mol)
O=C(O)C(Br)C[SH2+]: S | 803
OC(=[OH+])C(Br)CS: O | 782

NC1CCCC(O)N1

NC1CCCC(O)[NH2+]1: N | 954
[NH3+]C1CCCC(O)N1: N | 948

O=C(O)c1cnsn1

O=C(O)c1cns[nH+]1: N | 813
O=C(O)c1c[nH+]sn1: N | 807
OC(=[OH+])c1cnsn1: O | 799
O=C([OH2+])c1cnsn1: O | 714

C=CCOCS(C)(=O)=O

C=CCOCS(C)(=O)=[OH+]: O | 815
C=CC[OH+]CS(C)(=O)=O: O | 795

CC(C)(C)N1CCCC1

CC(C)(C)[NH+]1CCCC1: N | 992